**Conformers of C#CCc1ccc(O)c(CO)c1C#C (computed, gas phase, atoms numbered as in the SMILES, hydrogens last, machine-learned potential, ±0.004 eV)**

conformer	shape	energy above the lowest (eV)
1	C2-C3-C4-C5 98°; C6-C7-O8-H20 -161°; C7-C9-C10-O11 -47°; C9-C10-O11-H23 -65°; hydrogen bond O8-H···O11 1.87 Å	0.000
2	C2-C3-C4-C5 96°; C6-C7-O8-H20 161°; C7-C9-C10-O11 48°; C9-C10-O11-H23 66°; hydrogen bond O8-H···O11 1.88 Å	0.004
3	C2-C3-C4-C5 1°; C6-C7-O8-H20 -160°; C7-C9-C10-O11 -46°; C9-C10-O11-H23 177°; hydrogen bond O8-H···O11 1.84 Å	0.017